# Conformers (computed, gas phase, atoms numbered as in the SMILES, hydrogens last, ±0.1 kcal/mol)

## OB(O)c1cccc(/C=N\[C@@H]2CCN[C@@H]3CCCC[C@@H]23)c1

| conformer | shape | energy above the lowest (kcal/mol) |
| --- | --- | --- |
| 1 | H22-O1-B2-O3 0°; O1-B2-O3-H23 179°; O1-B2-C4-C5 177°; C7-C8-C9-N10 50°; C9-N10-C11-C12 -116° | 0.00 |
| 2 | H22-O1-B2-O3 0°; O1-B2-O3-H23 0°; O1-B2-C4-C5 -1°; C7-C8-C9-N10 -51°; C9-N10-C11-C12 -128° | 3.09 |
| 3 | H22-O1-B2-O3 1°; O1-B2-O3-H23 0°; O1-B2-C4-C5 -179°; C7-C8-C9-N10 128°; C9-N10-C11-C12 -112° | 3.36 |

## C=C(CF)CO/C=C/P(C)C

| conformer | shape | energy above the lowest (kcal/mol) |
| --- | --- | --- |
| 1 | C1-C2-C3-F4 122°; C1-C2-C5-O6 121°; C2-C5-O6-C7 178°; C5-O6-C7-C8 1°; C7-C8-P9-C10 130° | 0.00 |
| 2 | C1-C2-C3-F4 -119°; C1-C2-C5-O6 8°; C2-C5-O6-C7 81°; C5-O6-C7-C8 -5°; C7-C8-P9-C10 -130° | 0.39 |
| 3 | C1-C2-C3-F4 3°; C1-C2-C5-O6 143°; C2-C5-O6-C7 -73°; C5-O6-C7-C8 0°; C7-C8-P9-C10 -131° | 0.48 |
| 4 | C1-C2-C3-F4 123°; C1-C2-C5-O6 122°; C2-C5-O6-C7 159°; C5-O6-C7-C8 169°; C7-C8-P9-C10 131° | 1.98 |